# Conformers, computed (gas phase, atoms numbered as in the SMILES, hydrogens last, from a machine-learned potential, ±0.4 kJ/mol)

## CS[C@@H]1C=CCCC1

| conformer | shape | energy above the lowest (kJ/mol) |
| --- | --- | --- |
| 1 | C1-S2-C3-C4 -162° | 0.00 |
| 2 | C1-S2-C3-C4 59° | 0.75 |
| 3 | C1-S2-C3-C4 -169° | 3.67 |
| 4 | C1-S2-C3-C4 54° | 4.74 |
| 5 | C1-S2-C3-C4 -57° | 4.78 |

## CS[C@@H]1C=CCC[C@@H]1[Si](C)(C)C

| conformer | shape | energy above the lowest (kJ/mol) |
| --- | --- | --- |
| 1 | C1-S2-C3-C4 56°; C7-C8-Si9-C10 -170° | 0.00 |
| 2 | C1-S2-C3-C4 -61°; C7-C8-Si9-C10 -167° | 2.77 |
| 3 | C1-S2-C3-C4 -167°; C7-C8-Si9-C10 150° | 5.25 |

## CS[C@@H]1C=CCC[C@@H]1c1ccc(Cl)cc1

| conformer | shape | energy above the lowest (kJ/mol) |
| --- | --- | --- |
| 1 | C1-S2-C3-C4 -146°; C7-C8-C9-C10 151° | 0.00 |
| 2 | C1-S2-C3-C4 53°; C7-C8-C9-C10 -27° | 10.43 |
| 3 | C1-S2-C3-C4 33°; C7-C8-C9-C10 -29° | 11.82 |
| 4 | C1-S2-C3-C4 -178°; C7-C8-C9-C10 91° | 11.91 |

## CS[C@@H]1CCC=C[C@H]1C

| conformer | shape | energy above the lowest (kJ/mol) |
| --- | --- | --- |
| 1 | C1-S2-C3-C4 -75° | 0.00 |
| 2 | C1-S2-C3-C4 58° | 1.11 |
| 3 | C1-S2-C3-C4 -135° | 4.21 |
| 4 | C1-S2-C3-C4 -162° | 4.27 |

## CS[C@@H]1CCC=C[C@@H]1C(=O)O

| conformer | shape | energy above the lowest (kJ/mol) |
| --- | --- | --- |
| 1 | C1-S2-C3-C4 -174°; C7-C8-C9-O10 -54°; C8-C9-O11-H23 178° | 0.00 |
| 2 | C1-S2-C3-C4 -79°; C7-C8-C9-O10 -1°; C8-C9-O11-H23 179° | 2.26 |
| 3 | C1-S2-C3-C4 30°; C7-C8-C9-O10 -87°; C8-C9-O11-H23 -177° | 4.26 |
| 4 | C1-S2-C3-C4 82°; C7-C8-C9-O10 -11°; C8-C9-O11-H23 177° | 6.19 |
| 5 | C1-S2-C3-C4 -67°; C7-C8-C9-O10 -50°; C8-C9-O11-H23 178° | 6.79 |

## CS[C@@H]1CCC=C[C@H]1C(=O)O

| conformer | shape | energy above the lowest (kJ/mol) |
| --- | --- | --- |
| 1 | C1-S2-C3-C4 -70°; C7-C8-C9-O10 120°; C8-C9-O11-H23 179° | 0.00 |
| 2 | C1-S2-C3-C4 -161°; C7-C8-C9-O10 117°; C8-C9-O11-H23 179° | 0.95 |
| 3 | C1-S2-C3-C4 54°; C7-C8-C9-O10 93°; C8-C9-O11-H23 177° | 1.30 |
| 4 | C1-S2-C3-C4 -79°; C7-C8-C9-O10 -94°; C8-C9-O11-H23 -178° | 3.27 |